Calculated effects of one substituent (isolated molecules, 298.15 K, ±0.5 kcal/mol):

**Bond dissociation enthalpy**

substituent: molecule | product | bond dissociation enthalpy (kcal/mol)
dimethylphosphino: C=C(C)CNC(=O)C(N)P(C)C | C=C(C)CNC(=O)C([NH])P(C)C + [H] | 97.8
tert-butyl: C=C(C)CNC(=O)C(N)C(C)(C)C | C=C(C)CNC(=O)C([NH])C(C)(C)C + [H] | 99.6
2-thienyl: C=C(C)CNC(=O)C(N)c1cccs1 | C=C(C)CNC(=O)C([NH])c1cccs1 + [H] | 101.9
fluoro: C=C(C)CNC(=O)C(N)F | C=C(C)CNC(=O)C([NH])F + [H] | 101.5
phenoxy: C=C(C)CNC(=O)C(N)Oc1ccccc1 | C=C(C)CNC(=O)C([NH])Oc1ccccc1 + [H] | 100.7
isopropyl: C=C(C)CNC(=O)C(N)C(C)C | C=C(C)CNC(=O)C([NH])C(C)C + [H] | 100.2
H: C=C(C)CNC(=O)CN | C=C(C)CNC(=O)C[NH] + [H] | 99.7

vinyl: C=CNC(N)=S | C=C[NH] + N[C]=S | 77.4
ethyl: CCNC(N)=S | CC[NH] + N[C]=S | 91.4
methylthio: CSNC(N)=S | CS[NH] + N[C]=S | 74.2
amino: NNC(N)=S | [NH]N + N[C]=S | 76.6
hydroxy: NC(=S)NO | N[C]=S + [NH]O | 74.8
methylsulfonyl: CS(=O)(=O)NC(N)=S | CS([NH])(=O)=O + N[C]=S | 91.7
fluoro: NC(=S)NF | N[C]=S + [NH]F | 78.3
acetyl: CC(=O)NC(N)=S | CC([NH])=O + N[C]=S | 101.0
acetamido: CC(=O)NNC(N)=S | CC(=O)N[NH] + N[C]=S | 72.3
2-oxopropyl: CC(=O)CNC(N)=S | CC(=O)C[NH] + N[C]=S | 93.3
formyl: NC(=S)NC=O | N[C]=S + [NH]C=O | 101.5
4-cyanophenyl: N#Cc1ccc(NC(N)=S)cc1 | N#Cc1ccc([NH])cc1 + N[C]=S | 77.6
oxiranyl: NC(=S)NC1CO1 | N[C]=S + [NH]C1CO1 | 88.4
dimethylamino: CN(C)NC(N)=S | CN(C)[NH] + N[C]=S | 75.2
methoxymethyl: COCNC(N)=S | COC[NH] + N[C]=S | 93.5
chloro: NC(=S)NCl | N[C]=S + [NH]Cl | 78.9
carboxymethyl: NC(=S)NCC(=O)O | N[C]=S + [NH]CC(=O)O | 92.3
cyanomethyl: N#CCNC(N)=S | N#CC[NH] + N[C]=S | 91.0
chloromethyl: NC(=S)NCCl | N[C]=S + [NH]CCl | 91.2
2-thienyl: NC(=S)Nc1cccs1 | N[C]=S + [NH]c1cccs1 | 70.8

**Loss of hydrogen from the alcohol**

substituent: molecule | product | reaction enthalpy (kcal/mol)
isopropyl: CC(C)CC(=O)CCO | CC(C)CC(=O)CC=O + [H][H] | 21.0
difluoromethyl: O=C(CCO)CC(F)F | O=CCC(=O)CC(F)F + [H][H] | 20.9
cyclopropyl: O=C(CCO)CC1CC1 | O=CCC(=O)CC1CC1 + [H][H] | 20.4
methylthio: CSCC(=O)CCO | CSCC(=O)CC=O + [H][H] | 20.6
trifluoromethyl: O=C(CCO)CC(F)(F)F | O=CCC(=O)CC(F)(F)F + [H][H] | 20.0
oxiranyl: O=C(CCO)CC1CO1 | O=CCC(=O)CC1CO1 + [H][H] | 20.4
cyano: N#CCC(=O)CCO | N#CCC(=O)CC=O + [H][H] | 19.9
carboxymethyl: O=C(O)CCC(=O)CCO | O=CCC(=O)CCC(=O)O + [H][H] | 19.5
methylsulfonyl: CS(=O)(=O)CC(=O)CCO | CS(=O)(=O)CC(=O)CC=O + [H][H] | 20.1
hydroxymethyl: O=C(CCO)CCO | O=CCC(=O)CCO + [H][H] | 18.7
phenoxy: O=C(CCO)COc1ccccc1 | O=CCC(=O)COc1ccccc1 + [H][H] | 20.2
4-(trifluoromethyl)phenyl: O=C(CCO)Cc1ccc(C(F)(F)F)cc1 | O=CCC(=O)Cc1ccc(C(F)(F)F)cc1 + [H][H] | 20.2
4-cyanophenyl: N#Cc1ccc(CC(=O)CCO)cc1 | N#Cc1ccc(CC(=O)CC=O)cc1 + [H][H] | 20.2
dimethylphosphino: CP(C)CC(=O)CCO | CP(C)CC(=O)CC=O + [H][H] | 21.2
amino: NCC(=O)CCO | NCC(=O)CC=O + [H][H] | 20.7
propargyl: C#CCCC(=O)CCO | C#CCCC(=O)CC=O + [H][H] | 21.0
methyl: CCC(=O)CCO | CCC(=O)CC=O + [H][H] | 20.8
carbamoyl: NC(=O)CC(=O)CCO | NC(=O)CC(=O)CC=O + [H][H] | 21.3
4-chlorophenyl: O=C(CCO)Cc1ccc(Cl)cc1 | O=CCC(=O)Cc1ccc(Cl)cc1 + [H][H] | 20.2
chloro: O=C(CCl)CCO | O=CCC(=O)CCl + [H][H] | 20.0